Conformers, calculated (gas phase, atoms numbered as in the SMILES, hydrogens last, ±0.1 kcal/mol)

**C#C[C@H]1[C@H]([N+](=O)[O-])Cc2ncsc2CCN1C#C**

{"conformer": "1", "shape": "C3-C4-N5-O6 155°", "relative_energy_kcal_per_mol": 0.00}
{"conformer": "2", "shape": "C3-C4-N5-O6 127°", "relative_energy_kcal_per_mol": 1.73}
{"conformer": "3", "shape": "C3-C4-N5-O6 133°", "relative_energy_kcal_per_mol": 3.25}
{"conformer": "4", "shape": "C3-C4-N5-O6 -57°", "relative_energy_kcal_per_mol": 4.75}

**CO/C=C/[C@]12NCCCO[C@H]1N[C@]1(O)CCNCC[C@@H]21**

{"conformer": "1", "shape": "C1-O2-C3-C4 1°; C3-C4-C5-N6 -24°; N12-C13-O14-H35 -173°; hydrogen bond O14-H···N17 2.05 Å", "relative_energy_kcal_per_mol": 0.00}
{"conformer": "2", "shape": "C1-O2-C3-C4 0°; C3-C4-C5-N6 -120°; N12-C13-O14-H35 -173°; hydrogen bond O14-H···N17 2.01 Å", "relative_energy_kcal_per_mol": 1.76}
{"conformer": "3", "shape": "C1-O2-C3-C4 -167°; C3-C4-C5-N6 104°; N12-C13-O14-H35 60°; hydrogen bond O14-H···N6 2.03 Å", "relative_energy_kcal_per_mol": 2.36}
{"conformer": "4", "shape": "C1-O2-C3-C4 1°; C3-C4-C5-N6 -28°; N12-C13-O14-H35 -162°; hydrogen bond N6-H···O14 2.16 Å; hydrogen bond O14-H···N17 1.87 Å", "relative_energy_kcal_per_mol": 4.86}
{"conformer": "5", "shape": "C1-O2-C3-C4 0°; C3-C4-C5-N6 137°; N12-C13-O14-H35 -162°; hydrogen bond N6-H···O14 2.16 Å; hydrogen bond O14-H···N17 1.88 Å", "relative_energy_kcal_per_mol": 5.54}

**CO/C=C/[C@]12NCCCO[C@H]1N[C@@]1(O)CCNCC[C@@H]21**

{"conformer": "1", "shape": "C1-O2-C3-C4 -1°; C3-C4-C5-N6 -113°; N12-C13-O14-H35 -35°", "relative_energy_kcal_per_mol": 0.00}
{"conformer": "2", "shape": "C1-O2-C3-C4 1°; C3-C4-C5-N6 133°; N12-C13-O14-H35 -46°", "relative_energy_kcal_per_mol": 0.86}
{"conformer": "3", "shape": "C1-O2-C3-C4 2°; C3-C4-C5-N6 -27°; N12-C13-O14-H35 37°", "relative_energy_kcal_per_mol": 1.13}
{"conformer": "4", "shape": "C1-O2-C3-C4 0°; C3-C4-C5-N6 -19°; N12-C13-O14-H35 43°", "relative_energy_kcal_per_mol": 1.21}
{"conformer": "5", "shape": "C1-O2-C3-C4 1°; C3-C4-C5-N6 -8°; N12-C13-O14-H35 164°", "relative_energy_kcal_per_mol": 1.24}

**N#C/C=C/C(=O)CCc1ccccc1**

{"conformer": "1", "shape": "C3-C4-C5-O6 3°; C4-C5-C7-C8 -90°; C5-C7-C8-C9 60°; C7-C8-C9-C10 -99°", "relative_energy_kcal_per_mol": 0.00}
{"conformer": "2", "shape": "C3-C4-C5-O6 -165°; C4-C5-C7-C8 -104°; C5-C7-C8-C9 67°; C7-C8-C9-C10 -94°", "relative_energy_kcal_per_mol": 0.02}
{"conformer": "3", "shape": "C3-C4-C5-O6 2°; C4-C5-C7-C8 167°; C5-C7-C8-C9 -75°; C7-C8-C9-C10 96°", "relative_energy_kcal_per_mol": 0.05}
{"conformer": "4", "shape": "C3-C4-C5-O6 0°; C4-C5-C7-C8 -179°; C5-C7-C8-C9 -180°; C7-C8-C9-C10 90°", "relative_energy_kcal_per_mol": 0.09}
{"conformer": "5", "shape": "C3-C4-C5-O6 180°; C4-C5-C7-C8 180°; C5-C7-C8-C9 -180°; C7-C8-C9-C10 -89°", "relative_energy_kcal_per_mol": 0.68}

**C/N=C(/COC)c1ccc(C(F)(F)F)cc1**

{"conformer": "1", "shape": "N2-C3-C4-O5 134°; C3-C4-O5-C6 -67°; N2-C3-C7-C8 -54°; C9-C10-C11-F12 -157°", "relative_energy_kcal_per_mol": 0.00}
{"conformer": "2", "shape": "N2-C3-C4-O5 -138°; C3-C4-O5-C6 69°; N2-C3-C7-C8 -127°; C9-C10-C11-F12 26°", "relative_energy_kcal_per_mol": 0.02}
{"conformer": "3", "shape": "N2-C3-C4-O5 -107°; C3-C4-O5-C6 73°; N2-C3-C7-C8 126°; C9-C10-C11-F12 27°", "relative_energy_kcal_per_mol": 0.11}
{"conformer": "4", "shape": "N2-C3-C4-O5 -121°; C3-C4-O5-C6 -177°; N2-C3-C7-C8 -65°; C9-C10-C11-F12 -86°", "relative_energy_kcal_per_mol": 0.30}
{"conformer": "5", "shape": "N2-C3-C4-O5 133°; C3-C4-O5-C6 177°; N2-C3-C7-C8 122°; C9-C10-C11-F12 -31°", "relative_energy_kcal_per_mol": 0.47}

**c1cnc2ncc(CNc3cccc4ccccc34)cc2c1**

{"conformer": "1", "shape": "C6-C7-C8-N9 -164°; C7-C8-N9-C10 79°; C8-N9-C10-C11 -12°", "relative_energy_kcal_per_mol": 0.00}
{"conformer": "2", "shape": "C6-C7-C8-N9 172°; C7-C8-N9-C10 -66°; C8-N9-C10-C11 -11°", "relative_energy_kcal_per_mol": 0.48}
{"conformer": "3", "shape": "C6-C7-C8-N9 -66°; C7-C8-N9-C10 -176°; C8-N9-C10-C11 -10°", "relative_energy_kcal_per_mol": 0.62}
{"conformer": "4", "shape": "C6-C7-C8-N9 -66°; C7-C8-N9-C10 -176°; C8-N9-C10-C11 -11°", "relative_energy_kcal_per_mol": 0.63}
{"conformer": "5", "shape": "C6-C7-C8-N9 -123°; C7-C8-N9-C10 179°; C8-N9-C10-C11 11°", "relative_energy_kcal_per_mol": 0.90}